Distorted molecules: calculated positions (Å) and forces (eV/Å, ±0.009); atoms in the order of the SMILES, hydrogens last

N#CCC1=C[C@H]1CC(=O)O:

Energy above the relaxed shape: 3.575 eV

17
positions, forces
N 4.199 0.736 0.656 -8.639 -3.093 -2.927
C 3.062 0.284 0.261 11.494 4.149 3.565
C 1.963 -0.463 -0.144 -1.607 -1.934 0.819
C 0.834 -0.100 0.769 1.338 0.501 0.506
C 0.422 0.550 1.840 0.237 -1.301 -2.319
C -0.577 -0.254 0.919 -0.294 -1.256 5.025
C -1.566 0.403 0.107 -2.482 3.193 1.079
C -1.564 -0.160 -1.170 -1.054 -3.138 -9.673
O -0.759 -0.852 -1.839 -1.465 1.827 3.449
O -2.732 0.223 -2.024 2.590 9.410 15.692
H 2.212 -1.556 -0.193 -0.308 0.788 0.555
H 1.721 -0.259 -1.140 -0.671 0.591 -1.614
H 0.600 1.004 2.787 -0.027 0.343 0.105
H -0.929 -1.128 1.584 0.088 0.812 -1.917
H -2.622 0.420 0.532 1.317 -0.276 -0.510
H -1.401 1.517 -0.138 0.209 -1.318 0.699
H -2.816 -0.235 -2.669 -0.724 -9.295 -12.533

OC[C@H](Cl)Cc1cccs1:

Energy above the relaxed shape: 1.480 eV

19
positions, forces
O 2.044 -1.899 -1.611 1.009 -2.461 -1.749
C 1.510 -0.711 -1.232 -2.581 -3.049 4.324
C 0.058 -0.669 -1.499 -3.252 -0.520 0.023
Cl -0.293 -0.812 -3.346 0.475 -0.137 1.139
C -0.623 0.625 -1.071 0.922 1.072 1.160
C -0.560 0.807 0.448 -1.985 -1.216 1.118
C -1.416 0.058 1.357 4.317 3.315 -1.962
C -1.002 0.392 2.659 -4.847 -3.890 3.474
C -0.113 1.315 2.834 3.473 3.493 0.090
S 0.476 1.934 1.331 -0.806 -1.282 -0.960
H 1.838 -2.115 -2.562 0.189 0.664 1.526
H 1.602 -0.662 -0.056 0.051 0.154 -2.262
H 1.936 0.050 -1.675 2.434 4.217 -2.009
H -0.543 -1.518 -0.996 1.300 0.991 -1.061
H -1.640 0.725 -1.423 -0.253 -0.394 0.001
H -0.101 1.480 -1.480 0.274 0.154 -0.505
H -2.114 -0.601 0.963 -1.164 -1.167 -0.084
H -1.534 -0.050 3.611 1.106 0.726 -2.025
H 0.350 1.797 3.706 -0.660 -0.669 -0.239

CCCC(=O)/C=C\S:

Energy above the relaxed shape: 11.901 eV

18
positions, forces
C 1.173 0.524 -2.793 11.021 19.115 12.564
C 1.200 0.406 -0.928 0.591 -10.093 -13.220
C -0.073 0.163 -0.643 -6.218 1.586 -6.337
C -0.126 -0.039 0.611 1.356 -7.034 17.468
O 0.926 -0.263 1.438 -3.322 1.948 -4.104
C -1.372 -0.453 1.415 3.092 6.318 -20.807
C -1.746 -0.609 2.473 -5.789 -6.294 21.743
S -0.726 -1.320 3.888 1.191 2.009 -1.111
H 2.430 1.091 -3.063 -3.440 -2.836 0.361
H 0.798 -0.059 -3.284 -7.063 -11.601 -9.580
H 0.792 1.701 -2.836 -0.176 -3.272 -0.456
H 1.832 0.979 -0.648 6.864 7.573 4.047
H 1.627 -0.607 -1.053 0.767 0.529 1.016
H -0.807 -0.408 -1.294 1.433 -0.041 0.697
H -0.580 1.067 -0.685 -1.739 2.558 -0.413
H -2.349 -0.171 0.908 1.109 -0.237 -0.928
H -2.806 -0.817 2.905 1.702 0.894 -1.458
H 0.453 -0.625 3.486 -1.381 -1.116 0.518

O=C(/C=C/c1ccco1)CCc1ccccc1:

Energy above the relaxed shape: 0.439 eV

31
positions, forces
O 0.906 -1.497 0.945 -0.715 0.256 -0.281
C 0.093 -1.249 0.063 0.984 -0.478 -0.671
C -1.323 -0.923 0.292 1.172 -0.243 -1.311
C -1.766 -0.938 1.521 -1.270 0.524 2.876
C -3.111 -0.589 1.932 -1.051 -0.089 0.094
C -3.789 -0.525 3.139 2.841 -0.981 0.632
C -5.120 -0.202 2.866 -0.257 0.039 1.999
C -5.208 -0.080 1.557 -1.299 0.824 -2.454
O -4.037 -0.300 0.948 0.827 -0.142 -0.347
C 0.497 -1.341 -1.415 0.477 0.104 0.509
C 2.013 -1.277 -1.630 0.550 -1.206 -0.055
C 2.560 0.106 -1.416 0.252 0.320 -0.158
C 3.121 0.494 -0.199 -0.028 -0.855 0.298
C 3.611 1.780 -0.029 -0.048 0.363 0.522
C 3.496 2.709 -1.054 0.753 0.864 -0.131
C 2.972 2.351 -2.293 0.104 -1.766 2.524
C 2.512 1.056 -2.443 -0.415 -0.577 -0.572
H -1.926 -0.707 -0.567 -0.301 0.108 -0.135
H -1.076 -1.148 2.353 -0.249 0.002 -0.543
H -3.279 -0.773 4.095 -0.768 0.399 -0.801
H -5.875 -0.036 3.594 -0.461 0.019 0.180
H -6.034 0.248 0.914 0.568 -0.363 0.347
H 0.119 -2.282 -1.795 -0.218 -0.377 -0.014
H -0.017 -0.570 -1.974 -0.090 0.303 -0.152
H 2.500 -2.005 -0.915 -0.514 0.835 -0.679
H 2.265 -1.659 -2.660 -0.298 0.538 0.895
H 3.170 -0.262 0.599 0.019 0.549 -0.318
H 4.047 2.090 0.927 -0.158 -0.217 -0.423
H 3.915 3.718 -0.915 -0.347 -0.512 -0.017
H 2.894 3.018 -3.057 -0.101 1.760 -1.970
H 2.098 0.760 -3.407 0.043 -0.001 0.154